## Enthalpies of homolysis (computed, isolated molecules, 298.15 K, ±0.4 kcal/mol)

### CC(=O)C=CC(F)(F)F

{"bond": "C-C", "radicals_formed": "[CH3] (methyl radical) + O=[C]C=CC(F)(F)F", "enthalpy_of_homolysis_kcal_per_mol": 82.7}
{"bond": "C-C", "radicals_formed": "C[C]=O (acetyl radical) + [CH]=CC(F)(F)F", "enthalpy_of_homolysis_kcal_per_mol": 95.5}
{"bond": "C-C", "radicals_formed": "[CH]=CC(C)=O + F[C](F)F", "enthalpy_of_homolysis_kcal_per_mol": 107.0}
{"bond": "C-F", "radicals_formed": "CC(=O)C=C[C](F)F + [F] (fluorine atom)", "enthalpy_of_homolysis_kcal_per_mol": 109.5}
{"bond": "C-H", "radicals_formed": "[CH2]C(=O)C=CC(F)(F)F + [H] (hydrogen atom)", "enthalpy_of_homolysis_kcal_per_mol": 95.4}
{"bond": "C-H", "radicals_formed": "CC(=O)[C]=CC(F)(F)F + [H] (hydrogen atom)", "enthalpy_of_homolysis_kcal_per_mol": 112.2}
{"bond": "C-H", "radicals_formed": "CC(=O)C=[C]C(F)(F)F + [H] (hydrogen atom)", "enthalpy_of_homolysis_kcal_per_mol": 113.0}

### CC(=O)C=CNC(C)=O

{"bond": "C-C", "radicals_formed": "[CH3] (methyl radical) + CC(=O)NC=C[C]=O", "enthalpy_of_homolysis_kcal_per_mol": 87.4}
{"bond": "C-C", "radicals_formed": "C[C]=O (acetyl radical) + [CH]=CNC(C)=O", "enthalpy_of_homolysis_kcal_per_mol": 104.6}
{"bond": "C-N", "radicals_formed": "[CH]=CC(C)=O + CC([NH])=O", "enthalpy_of_homolysis_kcal_per_mol": 117.4}
{"bond": "C-N", "radicals_formed": "CC(=O)C=C[NH] + C[C]=O (acetyl radical)", "enthalpy_of_homolysis_kcal_per_mol": 88.2}
{"bond": "C-C", "radicals_formed": "CC(=O)C=CN[C]=O + [CH3] (methyl radical)", "enthalpy_of_homolysis_kcal_per_mol": 90.9}
{"bond": "C-H", "radicals_formed": "[CH2]C(=O)C=CNC(C)=O + [H] (hydrogen atom)", "enthalpy_of_homolysis_kcal_per_mol": 95.9}
{"bond": "C-H", "radicals_formed": "CC(=O)[C]=CNC(C)=O + [H] (hydrogen atom)", "enthalpy_of_homolysis_kcal_per_mol": 114.4}
{"bond": "C-H", "radicals_formed": "CC(=O)C=[C]NC(C)=O + [H] (hydrogen atom)", "enthalpy_of_homolysis_kcal_per_mol": 112.5}
{"bond": "N-H", "radicals_formed": "CC(=O)C=C[N]C(C)=O + [H] (hydrogen atom)", "enthalpy_of_homolysis_kcal_per_mol": 102.0}
{"bond": "C-H", "radicals_formed": "[CH2]C(=O)NC=CC(C)=O + [H] (hydrogen atom)", "enthalpy_of_homolysis_kcal_per_mol": 97.7}

### CC(=O)C=CP(C)C

{"bond": "C-C", "radicals_formed": "[CH3] (methyl radical) + CP(C)C=C[C]=O", "enthalpy_of_homolysis_kcal_per_mol": 84.3}
{"bond": "C-C", "radicals_formed": "C[C]=O (acetyl radical) + [CH]=CP(C)C", "enthalpy_of_homolysis_kcal_per_mol": 94.9}
{"bond": "C-P", "radicals_formed": "[CH]=CC(C)=O + C[P]C", "enthalpy_of_homolysis_kcal_per_mol": 84.6}
{"bond": "C-P", "radicals_formed": "C[P]C=CC(C)=O + [CH3] (methyl radical)", "enthalpy_of_homolysis_kcal_per_mol": 69.4}
{"bond": "C-H", "radicals_formed": "[CH2]C(=O)C=CP(C)C + [H] (hydrogen atom)", "enthalpy_of_homolysis_kcal_per_mol": 96.1}
{"bond": "C-H", "radicals_formed": "CC(=O)[C]=CP(C)C + [H] (hydrogen atom)", "enthalpy_of_homolysis_kcal_per_mol": 105.8}
{"bond": "C-H", "radicals_formed": "CC(=O)C=[C]P(C)C + [H] (hydrogen atom)", "enthalpy_of_homolysis_kcal_per_mol": 102.6}
{"bond": "C-H", "radicals_formed": "[CH2]P(C)C=CC(C)=O + [H] (hydrogen atom)", "enthalpy_of_homolysis_kcal_per_mol": 97.7}

### CC(=O)C=C[SiH3]

{"bond": "C-C", "radicals_formed": "[CH3] (methyl radical) + O=[C]C=C[SiH3]", "enthalpy_of_homolysis_kcal_per_mol": 85.6}
{"bond": "C-C", "radicals_formed": "C[C]=O (acetyl radical) + [CH]=C[SiH3]", "enthalpy_of_homolysis_kcal_per_mol": 93.3}
{"bond": "C-Si", "radicals_formed": "[CH]=CC(C)=O + [SiH3]", "enthalpy_of_homolysis_kcal_per_mol": 97.1}
{"bond": "C-H", "radicals_formed": "[CH2]C(=O)C=C[SiH3] + [H] (hydrogen atom)", "enthalpy_of_homolysis_kcal_per_mol": 95.8}
{"bond": "C-H", "radicals_formed": "CC(=O)[C]=C[SiH3] + [H] (hydrogen atom)", "enthalpy_of_homolysis_kcal_per_mol": 106.0}
{"bond": "C-H", "radicals_formed": "CC(=O)C=[C][SiH3] + [H] (hydrogen atom)", "enthalpy_of_homolysis_kcal_per_mol": 103.3}
{"bond": "Si-H", "radicals_formed": "CC(=O)C=C[SiH2] + [H] (hydrogen atom)", "enthalpy_of_homolysis_kcal_per_mol": 90.5}

### CC=CC(=O)CBr

{"bond": "C-C", "radicals_formed": "[CH3] (methyl radical) + [CH]=CC(=O)CBr", "enthalpy_of_homolysis_kcal_per_mol": 103.0}
{"bond": "C-C", "radicals_formed": "[CH]=CC + O=[C]CBr", "enthalpy_of_homolysis_kcal_per_mol": 96.6}
{"bond": "C-C", "radicals_formed": "CC=C[C]=O + [CH2]Br", "enthalpy_of_homolysis_kcal_per_mol": 80.5}
{"bond": "C-Br", "radicals_formed": "[CH2]C(=O)C=CC + [Br] (bromine atom)", "enthalpy_of_homolysis_kcal_per_mol": 62.5}
{"bond": "C-H", "radicals_formed": "[CH2]C=CC(=O)CBr + [H] (hydrogen atom)", "enthalpy_of_homolysis_kcal_per_mol": 84.6}
{"bond": "C-H", "radicals_formed": "C[C]=CC(=O)CBr + [H] (hydrogen atom)", "enthalpy_of_homolysis_kcal_per_mol": 108.2}
{"bond": "C-H", "radicals_formed": "CC=[C]C(=O)CBr + [H] (hydrogen atom)", "enthalpy_of_homolysis_kcal_per_mol": 109.5}
{"bond": "C-H", "radicals_formed": "CC=CC(=O)[CH]Br + [H] (hydrogen atom)", "enthalpy_of_homolysis_kcal_per_mol": 91.3}

### CC=CC(=O)CCC#N

{"bond": "C-C", "radicals_formed": "[CH3] (methyl radical) + [CH]=CC(=O)CCC#N", "enthalpy_of_homolysis_kcal_per_mol": 102.5}
{"bond": "C-C", "radicals_formed": "[CH]=CC + N#CCC[C]=O", "enthalpy_of_homolysis_kcal_per_mol": 98.8}
{"bond": "C-C", "radicals_formed": "CC=C[C]=O + [CH2]CC#N", "enthalpy_of_homolysis_kcal_per_mol": 84.7}
{"bond": "C-C", "radicals_formed": "[CH2]C(=O)C=CC + [CH2]C#N", "enthalpy_of_homolysis_kcal_per_mol": 77.9}
{"bond": "C-C", "radicals_formed": "[CH2]CC(=O)C=CC + [C]#N", "enthalpy_of_homolysis_kcal_per_mol": 121.2}
{"bond": "C-H", "radicals_formed": "[CH2]C=CC(=O)CCC#N + [H] (hydrogen atom)", "enthalpy_of_homolysis_kcal_per_mol": 85.6}
{"bond": "C-H", "radicals_formed": "C[C]=CC(=O)CCC#N + [H] (hydrogen atom)", "enthalpy_of_homolysis_kcal_per_mol": 107.3}
{"bond": "C-H", "radicals_formed": "CC=[C]C(=O)CCC#N + [H] (hydrogen atom)", "enthalpy_of_homolysis_kcal_per_mol": 110.4}
{"bond": "C-H", "radicals_formed": "CC=CC(=O)[CH]CC#N + [H] (hydrogen atom)", "enthalpy_of_homolysis_kcal_per_mol": 93.7}
{"bond": "C-H", "radicals_formed": "CC=CC(=O)C[CH]C#N + [H] (hydrogen atom)", "enthalpy_of_homolysis_kcal_per_mol": 93.5}

### CC=CC(=O)CCl

{"bond": "C-C", "radicals_formed": "[CH3] (methyl radical) + [CH]=CC(=O)CCl", "enthalpy_of_homolysis_kcal_per_mol": 103.2}
{"bond": "C-C", "radicals_formed": "[CH]=CC + O=[C]CCl", "enthalpy_of_homolysis_kcal_per_mol": 97.0}
{"bond": "C-C", "radicals_formed": "CC=C[C]=O + [CH2]Cl", "enthalpy_of_homolysis_kcal_per_mol": 78.8}
{"bond": "C-Cl", "radicals_formed": "[CH2]C(=O)C=CC + [Cl] (chlorine atom)", "enthalpy_of_homolysis_kcal_per_mol": 75.7}
{"bond": "C-H", "radicals_formed": "[CH2]C=CC(=O)CCl + [H] (hydrogen atom)", "enthalpy_of_homolysis_kcal_per_mol": 84.5}
{"bond": "C-H", "radicals_formed": "C[C]=CC(=O)CCl + [H] (hydrogen atom)", "enthalpy_of_homolysis_kcal_per_mol": 107.9}
{"bond": "C-H", "radicals_formed": "CC=[C]C(=O)CCl + [H] (hydrogen atom)", "enthalpy_of_homolysis_kcal_per_mol": 109.2}
{"bond": "C-H", "radicals_formed": "CC=CC(=O)[CH]Cl + [H] (hydrogen atom)", "enthalpy_of_homolysis_kcal_per_mol": 89.4}

### CC=CC(=O)CO

{"bond": "C-C", "radicals_formed": "[CH3] (methyl radical) + [CH]=CC(=O)CO", "enthalpy_of_homolysis_kcal_per_mol": 102.8}
{"bond": "C-C", "radicals_formed": "[CH]=CC + O=[C]CO", "enthalpy_of_homolysis_kcal_per_mol": 100.1}
{"bond": "C-C", "radicals_formed": "CC=C[C]=O + [CH2]O", "enthalpy_of_homolysis_kcal_per_mol": 82.1}
{"bond": "C-O", "radicals_formed": "[CH2]C(=O)C=CC + [OH] (hydroxyl radical)", "enthalpy_of_homolysis_kcal_per_mol": 90.3}
{"bond": "C-H", "radicals_formed": "[CH2]C=CC(=O)CO + [H] (hydrogen atom)", "enthalpy_of_homolysis_kcal_per_mol": 85.0}
{"bond": "C-H", "radicals_formed": "C[C]=CC(=O)CO + [H] (hydrogen atom)", "enthalpy_of_homolysis_kcal_per_mol": 107.6}
{"bond": "C-H", "radicals_formed": "CC=[C]C(=O)CO + [H] (hydrogen atom)", "enthalpy_of_homolysis_kcal_per_mol": 110.3}
{"bond": "C-H", "radicals_formed": "CC=CC(=O)[CH]O + [H] (hydrogen atom)", "enthalpy_of_homolysis_kcal_per_mol": 80.0}
{"bond": "O-H", "radicals_formed": "CC=CC(=O)C[O] + [H] (hydrogen atom)", "enthalpy_of_homolysis_kcal_per_mol": 108.4}